Electron affinities of radicals (computed, gas phase, 298.15 K, from a machine-learned potential, ±2 kJ/mol)

radical	anion	electron affinity (kJ/mol)
COC(O)(C[CH]C(C)=O)P(C)C	COC(O)(C[CH-]C(C)=O)P(C)C	242.2